Effects of one substituent, calculated (isolated molecules, 298.15 K, ±2 kJ/mol)

Bond dissociation enthalpy

substituent	molecule	product	bond dissociation enthalpy (kJ/mol)
phenyl	COC(=O)CCc1ccccc1	COC(=O)C[CH]c1ccccc1 + [H]	376.2
methylsulfinyl	COC(=O)CCS(C)=O	COC(=O)C[CH]S(C)=O + [H]	415.1
hydroxymethyl	COC(=O)CCCO	COC(=O)C[CH]CO + [H]	415.2
2-oxopropyl	COC(=O)CCCC(C)=O	COC(=O)C[CH]CC(C)=O + [H]	417.7
allyl	C=CCCCC(=O)OC	C=CC[CH]CC(=O)OC + [H]	417.8
carboxymethyl	COC(=O)CCCC(=O)O	COC(=O)C[CH]CC(=O)O + [H]	418.9
aminomethyl	COC(=O)CCCN	COC(=O)C[CH]CN + [H]	420.1
fluoromethyl	COC(=O)CCCF	COC(=O)C[CH]CF + [H]	422.3

substituent	molecule	product	bond dissociation enthalpy (kJ/mol)
methoxy	COCOC(=O)C(N)C(N)=O	COCO[C]=O + N[CH]C(N)=O	312.6
methyl	CCOC(=O)C(N)C(N)=O	CCO[C]=O + N[CH]C(N)=O	314.3
H	COC(=O)C(N)C(N)=O	CO[C]=O + N[CH]C(N)=O	314.8
ethynyl	C#CCOC(=O)C(N)C(N)=O	C#CCO[C]=O + N[CH]C(N)=O	315.9
mercapto	NC(=O)C(N)C(=O)OCS	N[CH]C(N)=O + O=[C]OCS	317.7
bromo	NC(=O)C(N)C(=O)OCBr	N[CH]C(N)=O + O=[C]OCBr	319.1
hydroxymethyl	NC(=O)C(N)C(=O)OCCO	N[CH]C(N)=O + O=[C]OCCO	332.3
carboxy	NC(=O)C(N)C(=O)OCC(=O)O	N[CH]C(N)=O + O=[C]OCC(=O)O	333.4

Deprotonation enthalpy

substituent	molecule	product	deprotonation enthalpy (kJ/mol)
cyanomethyl	N#CCN1C(=O)CC(=O)NC1=O	N#CCn1c(=O)[cH-]c(=O)[nH]c1=O	1327.8
carbamoyl	NC(=O)N1C(=O)CC(=O)NC1=O	NC(=O)n1c(=O)[cH-]c(=O)[nH]c1=O	1333.7
methylsulfinyl	CS(=O)N1C(=O)CC(=O)NC1=O	CS(=O)n1c(=O)[cH-]c(=O)[nH]c1=O	1338.7
phenoxy	O=C1CC(=O)N(Oc2ccccc2)C(=O)N1	O=c1[cH-]c(=O)n(Oc2ccccc2)c(=O)[nH]1	1342.0
hydroxymethyl	O=C1CC(=O)N(CO)C(=O)N1	O=c1[cH-]c(=O)n(CO)c(=O)[nH]1	1343.1
methylthio	CSN1C(=O)CC(=O)NC1=O	CSn1c(=O)[cH-]c(=O)[nH]c1=O	1355.9
phenyl	O=C1CC(=O)N(c2ccccc2)C(=O)N1	O=c1[cH-]c(=O)n(-c2ccccc2)c(=O)[nH]1	1357.6
cyclobutyl	O=C1CC(=O)N(C2CCC2)C(=O)N1	O=c1[cH-]c(=O)n(C2CCC2)c(=O)[nH]1	1363.8